Calculated enthalpies of isomers of C9H11NO2 (isolated molecules, 298.15 K, machine-learned potential, ±0.5 kcal/mol)

isomer                     enthalpy above the lowest of these (kcal/mol)
Nc1ccc(CCC(=O)O)cc1        0.0
Cc1ccc(CC[N+](=O)[O-])cc1  74.2